## Proton affinities of CC(C)c1ccc2nc(C#N)[nH]c2c1 (calculated, isolated molecules, 298.15 K, machine-learned potential, ±0.6 kcal/mol)

| ion formed | atom | proton affinity (kcal/mol) |
| --- | --- | --- |
| CC(C)c1ccc2[nH+]c(C#N)[nH]c2c1 | N | 217.3 |
| CC(C)c1ccc2nc(C#[NH+])[nH]c2c1 | N | 191.2 |